Reaction energies, calculated (gas phase, 298.15 K, machine-learned potential, ±0.03 eV):

| reaction | heat of reaction (eV) |
| --- | --- |
| COC(=O)C=CC1CC1 + hydrogen bromide (Br) = COC(=O)C(Br)CC1CC1 | -0.531 |
| COC(=O)C=CC1CC1 + hydrogen ([H][H]) = COC(=O)CCC1CC1 | -1.171 |
| COC(=O)C=CC1CC1 + chlorine (ClCl) = O=C(C=CC1CC1)OCCl + hydrogen chloride (Cl) | -1.155 |
| COC(=O)C=CC1CC1 + water (O) = COC(=O)CC(O)C1CC1 | -0.470 |
| COC(=O)C=CC1CC1 + water (O) = methanol (CO) + O=C(O)C=CC1CC1 | 0.211 |
| COC(=O)C=CC1CC1 + bromine (BrBr) = COC(=O)C(Br)C(Br)C1CC1 | -1.045 |
| COC(=O)C=CC1CC1 + chlorine (ClCl) = COC(=O)C=CC1CC1Cl + hydrogen chloride (Cl) | -1.193 |
| COC(=O)C=CC1CC1 + methane (C) = CC=CC1CC1 + methyl formate (COC=O) | 0.478 |
| COC1CC1C=CN + water (O) = COC1CC1C(O)CN | -0.303 |
| COC1CC1C=CN + methane (C) = C=CN + COC1CC1C | 0.241 |
| COC1CC1C=CN + hydrogen ([H][H]) = COC1CC1CCN | -0.971 |
| COC1CC1C=CN + hydrogen bromide (Br) = COC1CC1C(Br)CN | -0.549 |
| COC1CC1C=CN + hydrogen chloride (Cl) = COC1CC1CC(N)Cl | -0.665 |
| COC1CC1C=CN + hydrogen ([H][H]) = COCC(C)C=CN | -1.587 |
| COC1CC1C=CN + bromine (BrBr) = COC1CC1C(Br)C(N)Br | -1.263 |
| COC1CC1C=CN + hydrogen ([H][H]) = COC(C)CC=CN | -1.577 |
| COC=CC1CC1CF + hydrogen chloride (Cl) = COC(Cl)CC1CC1CF | -0.749 |
| COC=CC1CC1CF + methane (C) = fluoromethane (CF) + COC=CC1CC1C | 0.274 |
| COC=CC1CC1CF + bromine (BrBr) = COC(Br)C(Br)C1CC1CF | -1.275 |
| COC=CC1CC1CF + hydrogen chloride (Cl) = COCC(Cl)C1CC1CF | -0.514 |
| COC=CC1CC1CF + 1,3-butadiene (C=CC=C) = COC1CC=CCC1C1CC1CF | -1.670 |
| COC=CC1CC1CF + water (O) = COCC(O)C1CC1CF | -0.357 |
| COC=CC1CC1CF + hydrogen ([H][H]) = COC=CCC(C)CF | -1.542 |
| COC=CC1CC1CF + water (O) = COC(O)CC1CC1CF | -0.683 |